Deprotonation enthalpies of CS(=O)(=O)OCC=O, calculated (isolated molecules, 298.15 K, machine-learned potential, ±0.5 kcal/mol):

| ion formed | atom | deprotonation enthalpy (kcal/mol) |
| --- | --- | --- |
| CS(=O)(=O)O[CH-]C=O | C | 343.2 |
| [CH2-]S(=O)(=O)OCC=O | C | 355.0 |